Calculated reaction thermochemistry (gas phase, 298.15 K, ±0.8 kcal/mol)

{"reaction": "CC(C)(C)C(N)C(=O)NCC=O + hydrogen cyanide (C#N) → CC(C)(C)C(N)C(=O)NCC(O)C#N", "reaction_enthalpy_kcal_per_mol": -15.4, "delta_g_kcal_per_mol": -3.7}
{"reaction": "CC(C)(C)C(N)C(=O)NCC=O + hydrogen peroxide (OO) → CC(C)(C)C(N)C(=O)NCC(=O)O + water (O)", "reaction_enthalpy_kcal_per_mol": -88.3, "delta_g_kcal_per_mol": -86.0}